**Bond strengths of COC(=O)C=C(O)CNC(C)=O (calculated, isolated molecules, 298.15 K, from a machine-learned potential, ±0.5 kcal/mol)**

bond	radicals formed	bond dissociation enthalpy (kcal/mol)
C-H	COC(=O)C=C(O)[CH]NC(C)=O + [H]	78.2
C-N	[CH2]C(O)=CC(=O)OC + CC([NH])=O	83.4
C-C	COC(=O)C=C(O)CN[C]=O + [CH3]	88.8
C-O	[CH3] + CC(=O)NCC(O)=CC([O])=O	89.3
O-H	COC(=O)C=C([O])CNC(C)=O + [H]	93.1
C-N	COC(=O)C=C(O)C[NH] + C[C]=O	95.7
C-C	COC(=O)C=[C]O + [CH2]NC(C)=O	96.7
C-H	[CH2]C(=O)NCC(O)=CC(=O)OC + [H]	98.7
C-H	[CH2]OC(=O)C=C(O)CNC(C)=O + [H]	99.3
C-O	C[O] + CC(=O)NCC(O)=C[C]=O	102.7
N-H	COC(=O)C=C(O)C[N]C(C)=O + [H]	109.0
C-C	CO[C]=O + [CH]=C(O)CNC(C)=O	115.2
C-H	COC(=O)[C]=C(O)CNC(C)=O + [H]	117.1
C-O	COC(=O)C=[C]CNC(C)=O + [OH]	117.6